Calculated geometry (gas phase, Å, at the energy minimum)

OCC[C@@H]1CC[C@@H](Oc2ccccc2)CC1, C14H20O2:

Rotational constants (GHz): 1.547, 0.196, 0.187

36
OCC[C@@H]1CC[C@@H](Oc2ccccc2)CC1 C14H20O2
H -1.0238 -0.5156 2.5831
H -4.3778 -2.2116 2.7071
H -3.4427 0.0533 2.8207
H 0.6429 -0.0799 -2.5583
H 4.1428 0.3556 -4.9788
C 0.3324 -0.7249 0.1869
C -0.0651 1.5837 1.0396
H 5.3057 1.4720 -3.0891
C 4.2857 1.1325 -2.9754
C -1.6378 -0.2874 1.7059
C 1.6589 0.2683 -2.6588
H 0.0081 2.6430 0.7932
C 0.4238 0.7581 -0.1335
H -1.8334 1.7906 2.2554
C -1.4969 1.2023 1.3993
C -3.3168 -2.0577 2.4923
H -2.1613 1.4557 0.5654
H -2.7979 -1.8779 4.3594
C 3.6353 1.3272 -1.7685
C -1.1019 -1.1117 0.5371
C 2.3270 0.0801 -3.8685
O 1.7687 1.1591 -0.3855
H -1.7485 -0.9529 -0.3344
H 0.9879 -0.9213 1.0392
H 0.5977 1.3979 1.8884
H 4.1250 1.8147 -0.9378
C -3.0873 -0.6263 2.0386
H -3.0406 -2.7603 1.7086
H -3.7153 -0.4402 1.1608
C 3.6352 0.5063 -4.0374
H 0.7012 -1.3229 -0.6464
H 1.8089 -0.4102 -4.6810
H -0.1920 0.9944 -1.0088
H -1.1410 -2.1759 0.7698
O -2.5230 -2.4166 3.6151
C 2.3159 0.8984 -1.6036

OCC[C@@H]1CC[C@H](S)CC1, C8H16OS:

Rotational constants (GHz): 2.395, 0.554, 0.538

26
OCC[C@@H]1CC[C@H](S)CC1 C8H16OS
C -1.3014 -1.1605 1.3628
H 2.0246 3.2963 -0.8009
H 0.7227 2.4057 1.0397
H -0.9595 1.0960 -0.2016
H -0.0250 -3.7552 1.8268
C -0.6997 -1.5167 -1.0480
H 1.3246 -0.8493 -0.6950
H 1.6917 1.8745 -1.7961
H -1.6414 -1.0753 -1.3863
H -1.4299 -1.6497 2.3298
C -0.9714 -2.1971 0.2923
C -0.2483 -0.0635 1.4528
H 0.6958 -0.4966 1.7939
C 1.2877 2.5159 -1.0080
H -0.4091 -2.2604 -1.7912
H -1.8046 -2.8885 0.1771
H 0.2161 3.6317 -2.1971
S 0.4905 -3.2116 0.7190
C 0.3521 -0.4153 -0.9483
H 0.4576 0.0580 -1.9254
H -2.2655 -0.7123 1.1003
H 1.9782 1.2674 0.5693
O 0.0537 3.0926 -1.4223
C -0.0220 0.6227 0.1075
C 1.0323 1.7161 0.2507
H -0.5500 0.6752 2.1982

S[C@@H]1CC[C@@H]([C@H]2CO2)CC1, C8H14OS:

Rotational constants (GHz): 3.473, 0.503, 0.462

24
S[C@@H]1CC[C@@H]([C@H]2CO2)CC1 C8H14OS
H 2.8209 -1.3542 -2.3840
H -0.6842 1.6426 -0.6803
C 0.3789 0.1413 -1.7978
H 2.8677 -0.1153 0.5864
C -1.6844 0.3035 1.4475
H 0.2956 0.6737 -2.7448
H 1.8343 -1.4017 -0.0121
H 0.8630 -0.4331 2.0584
C -0.7327 0.5602 -0.8392
C 0.7753 0.1012 1.1115
H -1.6898 1.3663 1.6780
C 1.7534 0.3853 -1.1865
O -1.9219 -0.5266 2.5870
C -0.6049 -0.1461 0.5083
S 3.0981 -0.0453 -2.3295
H -0.7281 -1.2241 0.3559
H -3.0914 -1.3256 1.0015
H 0.2843 -0.9259 -2.0215
H -1.7077 0.3495 -1.2830
H 0.8769 1.1687 1.3354
H -3.8380 0.0923 1.9010
H 1.8885 1.4610 -1.0355
C 1.8879 -0.3214 0.1568
C -2.9418 -0.4262 1.5865